**Conformers (calculated, gas phase, atoms numbered as in the SMILES, hydrogens last, machine-learned potential, ±0.4 kJ/mol)**

c1ccc(CN[C@H]2C[C@@H]3CCCCN[C@@H]3C2)cc1

{"conformer": "1", "shape": "C3-C4-C5-N6 -109°; C4-C5-N6-C7 56°; C5-N6-C7-C8 68°", "energy_above_the_lowest_kj_per_mol": 0.00}
{"conformer": "2", "shape": "C3-C4-C5-N6 -123°; C4-C5-N6-C7 179°; C5-N6-C7-C8 179°", "energy_above_the_lowest_kj_per_mol": 1.38}
{"conformer": "3", "shape": "C3-C4-C5-N6 -140°; C4-C5-N6-C7 176°; C5-N6-C7-C8 77°", "energy_above_the_lowest_kj_per_mol": 3.76}
{"conformer": "4", "shape": "C3-C4-C5-N6 73°; C4-C5-N6-C7 57°; C5-N6-C7-C8 69°", "energy_above_the_lowest_kj_per_mol": 4.13}
{"conformer": "5", "shape": "C3-C4-C5-N6 -52°; C4-C5-N6-C7 -67°; C5-N6-C7-C8 179°", "energy_above_the_lowest_kj_per_mol": 5.32}

c1ccc(CN[C@H]2CC[C@H]3CCCC[C@H]3C2)cc1

{"conformer": "1", "shape": "C3-C4-C5-N6 -101°; C4-C5-N6-C7 58°; C5-N6-C7-C8 72°; N6 on C7 equatorial; C11 on C10 axial; C14 on C15 equatorial; C9 on C10 equatorial; C16 on C15 axial", "energy_above_the_lowest_kj_per_mol": 0.00}
{"conformer": "2", "shape": "C3-C4-C5-N6 128°; C4-C5-N6-C7 -68°; C5-N6-C7-C8 173°; N6 on C7 equatorial; C11 on C10 axial; C14 on C15 equatorial; C9 on C10 equatorial; C16 on C15 axial", "energy_above_the_lowest_kj_per_mol": 0.72}
{"conformer": "3", "shape": "C3-C4-C5-N6 -109°; C4-C5-N6-C7 173°; C5-N6-C7-C8 74°; N6 on C7 equatorial; C11 on C10 axial; C14 on C15 equatorial; C9 on C10 equatorial; C16 on C15 axial", "energy_above_the_lowest_kj_per_mol": 0.74}
{"conformer": "4", "shape": "C3-C4-C5-N6 54°; C4-C5-N6-C7 -177°; C5-N6-C7-C8 176°; N6 on C7 equatorial; C11 on C10 axial; C14 on C15 equatorial; C9 on C10 equatorial; C16 on C15 axial", "energy_above_the_lowest_kj_per_mol": 2.58}
{"conformer": "5", "shape": "C3-C4-C5-N6 -99°; C4-C5-N6-C7 59°; C5-N6-C7-C8 146°; N6 on C7 equatorial; C11 on C10 axial; C14 on C15 equatorial; C9 on C10 equatorial; C16 on C15 axial", "energy_above_the_lowest_kj_per_mol": 5.86}

c1ccc(CN[C@H]2CC[C@H]3CCCC[C@@H]3C2)cc1

{"conformer": "1", "shape": "C3-C4-C5-N6 -113°; C4-C5-N6-C7 172°; C5-N6-C7-C8 73°; N6 on C7 axial; C11 on C10 equatorial; C14 on C15 equatorial; C9 on C10 equatorial; C16 on C15 equatorial", "energy_above_the_lowest_kj_per_mol": 0.00}
{"conformer": "2", "shape": "C3-C4-C5-N6 41°; C4-C5-N6-C7 170°; C5-N6-C7-C8 71°; N6 on C7 axial; C11 on C10 equatorial; C14 on C15 equatorial; C9 on C10 equatorial; C16 on C15 equatorial", "energy_above_the_lowest_kj_per_mol": 0.08}
{"conformer": "3", "shape": "C3-C4-C5-N6 -100°; C4-C5-N6-C7 59°; C5-N6-C7-C8 73°; N6 on C7 axial; C11 on C10 equatorial; C14 on C15 equatorial; C9 on C10 equatorial; C16 on C15 equatorial", "energy_above_the_lowest_kj_per_mol": 0.96}
{"conformer": "4", "shape": "C3-C4-C5-N6 -44°; C4-C5-N6-C7 -96°; C5-N6-C7-C8 68°; N6 on C7 axial; C11 on C10 equatorial; C14 on C15 equatorial; C9 on C10 equatorial; C16 on C15 equatorial", "energy_above_the_lowest_kj_per_mol": 1.10}
{"conformer": "5", "shape": "C3-C4-C5-N6 -120°; C4-C5-N6-C7 88°; C5-N6-C7-C8 -179°; N6 on C7 axial; C11 on C10 equatorial; C14 on C15 equatorial; C9 on C10 equatorial; C16 on C15 equatorial", "energy_above_the_lowest_kj_per_mol": 6.09}

c1ccc(CN[C@H]2CCCCN2)cc1

{"conformer": "1", "shape": "C3-C4-C5-N6 127°; C4-C5-N6-C7 179°; C5-N6-C7-C8 65°; N6 on C7 equatorial", "energy_above_the_lowest_kj_per_mol": 0.00}
{"conformer": "2", "shape": "C3-C4-C5-N6 -49°; C4-C5-N6-C7 -179°; C5-N6-C7-C8 160°; N6 on C7 equatorial", "energy_above_the_lowest_kj_per_mol": 9.62}
{"conformer": "3", "shape": "C3-C4-C5-N6 -66°; C4-C5-N6-C7 -50°; C5-N6-C7-C8 174°; N6 on C7 equatorial", "energy_above_the_lowest_kj_per_mol": 9.96}
{"conformer": "4", "shape": "C3-C4-C5-N6 -108°; C4-C5-N6-C7 93°; C5-N6-C7-C8 -176°; N6 on C7 axial", "energy_above_the_lowest_kj_per_mol": 11.35}
{"conformer": "5", "shape": "C3-C4-C5-N6 134°; C4-C5-N6-C7 -68°; C5-N6-C7-C8 -179°", "energy_above_the_lowest_kj_per_mol": 22.87}

c1ccc(CN[C@H]2CCCOC2)cc1

{"conformer": "1", "shape": "C3-C4-C5-N6 -126°; C4-C5-N6-C7 65°; C5-N6-C7-C8 53°; N6 on C7 axial", "energy_above_the_lowest_kj_per_mol": 0.00}
{"conformer": "2", "shape": "C3-C4-C5-N6 -102°; C4-C5-N6-C7 58°; C5-N6-C7-C8 68°; N6 on C7 equatorial", "energy_above_the_lowest_kj_per_mol": 2.53}
{"conformer": "3", "shape": "C3-C4-C5-N6 -53°; C4-C5-N6-C7 -66°; C5-N6-C7-C8 172°; N6 on C7 equatorial", "energy_above_the_lowest_kj_per_mol": 2.57}
{"conformer": "4", "shape": "C3-C4-C5-N6 123°; C4-C5-N6-C7 175°; C5-N6-C7-C8 51°; N6 on C7 axial", "energy_above_the_lowest_kj_per_mol": 2.68}
{"conformer": "5", "shape": "C3-C4-C5-N6 -111°; C4-C5-N6-C7 171°; C5-N6-C7-C8 71°; N6 on C7 equatorial", "energy_above_the_lowest_kj_per_mol": 2.89}

c1ccc(CN[C@H]2CCCc3snnc32)cc1

{"conformer": "1", "shape": "C3-C4-C5-N6 -79°; C4-C5-N6-C7 -63°; C5-N6-C7-C8 171°", "energy_above_the_lowest_kj_per_mol": 0.00}
{"conformer": "2", "shape": "C3-C4-C5-N6 -118°; C4-C5-N6-C7 52°; C5-N6-C7-C8 71°", "energy_above_the_lowest_kj_per_mol": 0.73}
{"conformer": "3", "shape": "C3-C4-C5-N6 65°; C4-C5-N6-C7 175°; C5-N6-C7-C8 82°", "energy_above_the_lowest_kj_per_mol": 1.48}
{"conformer": "4", "shape": "C3-C4-C5-N6 137°; C4-C5-N6-C7 -84°; C5-N6-C7-C8 80°", "energy_above_the_lowest_kj_per_mol": 1.84}
{"conformer": "5", "shape": "C3-C4-C5-N6 64°; C4-C5-N6-C7 172°; C5-N6-C7-C8 75°", "energy_above_the_lowest_kj_per_mol": 3.29}